**Deprotonation enthalpies (calculated, isolated molecules, 298.15 K, ±2 kJ/mol)**

CSCCCC(=O)OO

ion formed: atom, deprotonation enthalpy (kJ/mol)
CSCCCC(=O)O[O-]: O, 1465
CSCC[CH-]C(=O)OO: C, 1485

CSCCCC=O

CSCC[CH-]C=O: C, 1501

CSCCCCC(=O)O

CSCCCCC(=O)[O-]: O, 1424
CSCCC[CH-]C(=O)O: C, 1528

CSCCCCCO

CSCCCCC[O-]: O, 1546

Cc1ccc(CCCCC(=O)O)cc1

Cc1ccc(CCCCC(=O)[O-])cc1: O, 1432
Cc1ccc(CCC[CH-]C(=O)O)cc1: C, 1533